Computed enthalpies of homolysis (isolated molecules, 298.15 K, some bonds left out, from a machine-learned potential, ±2 kJ/mol)

CN=C(C)C

| bond | radicals formed | enthalpy of homolysis (kJ/mol) |
| --- | --- | --- |
| C-H | [CH2]C(C)=NC + [H] | 381.2 |
| C-H | [CH2]N=C(C)C + [H] | 366.1 |
| C-C | C[C]=NC + [CH3] | 363.6 |
| C-N | [CH3] + CC(C)=[N] | 299.8 |

NS(=O)(=O)c1nnno1

| bond | radicals formed | enthalpy of homolysis (kJ/mol) |
| --- | --- | --- |
| N-H | [NH]S(=O)(=O)c1nnno1 + [H] | 463.4 |
| N-S | [NH2] + O=[S](=O)c1nnno1 | 350.6 |

CC(C)(C)CN=CCF

| bond | radicals formed | enthalpy of homolysis (kJ/mol) |
| --- | --- | --- |
| C-H | [CH2]C(C)(C)CN=CCF + [H] | 428.7 |
| C-F | [CH2]C=NCC(C)(C)C + [F] | 414.9 |
| C-H | CC(C)(C)CN=[C]CF + [H] | 407.4 |
| C-C | [CH]=NCC(C)(C)C + [CH2]F | 375.8 |
| C-C | [CH3] + C[C](C)CN=CCF | 371.3 |
| C-H | CC(C)(C)CN=C[CH]F + [H] | 364.8 |
| C-H | CC(C)(C)[CH]N=CCF + [H] | 363.0 |
| C-N | [CH2]C(C)(C)C + [N]=CCF | 325.8 |
| C-C | C[C](C)C + [CH2]N=CCF | 318.0 |